**Geometry, calculated (gas phase, Å, at the energy minimum)**

25
C8H14O3
H -1.297 -2.245 0.487
C 0.639 -2.089 -0.450
C 1.413 0.191 0.369
H -1.015 2.093 -1.110
H 2.243 2.675 2.225
H 0.930 -3.131 -0.307
H 2.312 -1.634 0.836
H 0.759 -1.387 1.605
C -1.897 1.740 -0.574
C -1.583 0.378 -0.018
C -0.889 -2.040 -0.504
H -2.522 -0.919 -1.361
H -2.719 1.689 -1.287
H -0.950 -0.375 -1.899
C -1.494 -0.743 -1.027
O 1.804 0.868 1.455
C 1.912 2.282 1.272
O -1.417 0.195 1.171
H 0.943 2.697 1.004
C 1.294 -1.279 0.662
H 2.630 2.512 0.489
H -1.220 -2.849 -1.157
H 1.051 -1.776 -1.411
H -2.137 2.429 0.231
O 1.211 0.717 -0.700

Structure: COC(=O)CCCCC(C)=O

27
C9H16O2
H 1.860 1.387 -0.925
C 0.797 -0.189 0.081
H -5.594 -2.329 -1.302
C 3.154 0.553 0.561
H 1.193 -1.000 -0.538
H 2.634 0.828 2.695
H 1.415 1.767 0.728
C -0.578 0.214 -0.431
C -2.916 -0.588 -0.933
H 0.712 -0.589 1.095
H 4.058 -0.274 2.425
C 3.431 0.514 2.036
H -5.046 -1.035 -2.405
H -1.653 -1.387 0.557
C 4.073 1.568 1.173
C -1.543 -0.957 -0.441
H -1.172 -1.766 -1.074
H 5.131 1.487 0.979
O -3.262 0.505 -1.299
H 3.630 -0.221 -0.028
H -0.494 0.622 -1.440
H -5.536 -0.631 -0.753
H -0.986 1.016 0.186
O -3.736 -1.654 -0.917
C -5.065 -1.386 -1.376
C 1.789 0.966 0.082
H 3.703 2.579 1.262

Structure: COC(=O)CCCCC1CC1

24
C7H14O3
H -0.067 -1.102 -2.295
H -2.397 1.360 -0.409
O 0.340 0.138 1.507
C -2.700 0.314 -0.517
H -0.292 1.447 -0.656
H -1.601 -0.194 1.005
H -3.774 0.311 -0.694
H 2.185 -0.300 -0.990
C 0.290 0.738 -1.244
C -1.989 -0.330 -1.702
C 1.606 0.498 -0.523
H -2.142 0.299 -2.584
H 0.487 1.215 -2.205
H 2.242 1.385 -0.537
H -2.459 -1.293 -1.906
H 1.816 -1.398 3.031
C 1.400 0.136 0.924
O 2.554 -0.178 1.521
H 2.001 0.310 3.463
C 2.439 -0.516 2.910
O -2.493 -0.386 0.695
C -0.500 -0.551 -1.457
H -0.395 -1.194 -0.582
H 3.451 -0.711 3.244

Structure: COC(=O)CCCCCO

24
C6H12N2O4
O 0.896 -1.954 3.615
C -0.385 -1.235 -1.136
H -0.279 3.575 -2.948
H -1.136 3.200 -1.426
H -0.039 -2.650 1.241
H -1.050 -1.015 -1.973
C -0.496 -1.675 1.411
H -1.593 -0.183 0.324
O 0.201 1.622 0.113
O 0.255 1.819 -2.115
H 0.551 3.736 -1.374
H -0.018 -2.252 -1.288
N 1.054 -0.874 3.064
H -2.072 -1.834 0.017
H 0.439 0.246 1.562
H 1.555 -0.550 -0.453
O 1.663 0.085 3.514
H 1.283 -0.371 -2.194
C -0.183 3.175 -1.946
H -1.218 -1.793 2.221
C 0.412 1.137 -0.978
C 0.823 -0.288 -1.213
N 0.541 -0.735 1.807
C -1.204 -1.188 0.154

Structure: COC(=O)CCCCN[N+](=O)[O-]

26
C8H14O4
H 0.289 -2.833 -2.286
H 0.163 -0.979 3.356
H 0.218 1.330 2.541
C -1.239 1.166 1.001
H -0.101 -1.134 -2.586
O 1.172 -1.479 -0.980
C 0.230 -1.493 -0.020
O -0.925 -1.756 -0.240
O -1.650 1.976 -1.481
H -1.706 2.144 1.107
O -0.160 1.281 0.051
H 0.362 1.898 -3.097
H -1.382 0.871 3.088
H 1.372 1.025 -1.904
H -1.112 -1.405 2.230
H -1.976 0.467 0.610
H 1.301 -2.123 1.656
C 0.685 -1.821 -2.283
C 0.684 1.851 -2.063
C 0.817 -1.198 1.335
H 1.541 -1.743 -2.943
C -0.231 -0.776 2.360
C -0.516 1.715 -1.172
C -0.640 0.695 2.308
H 1.604 -0.454 1.220
H 1.202 2.775 -1.809

Structure: COC(=O)CCCCOC(C)=O

24
C7H14O2S
H -0.125 -0.412 -2.734
H 0.495 -0.532 3.403
H -1.867 -1.469 2.471
O 0.379 2.107 -2.156
H -0.775 0.123 0.940
H -2.309 -0.431 0.301
C 1.075 -1.036 2.631
H 1.267 -0.360 1.800
H 0.406 -1.544 -0.528
C -0.592 -1.174 -0.761
H -1.141 -2.003 -1.212
C -1.355 -1.841 1.582
H -1.458 0.416 -1.971
C -0.489 -0.044 -1.772
O 1.226 0.985 -0.410
H 1.054 3.567 -0.843
C 0.463 1.042 -1.343
S 0.238 -2.534 2.084
H 2.025 -1.352 3.057
H 1.110 3.933 -2.589
C 1.275 3.176 -1.832
H -1.921 -2.698 1.212
C -1.286 -0.747 0.524
H 2.304 2.827 -1.855

Structure: COC(=O)CCCCSC